**Electron affinities of radicals (computed, isolated molecules, 298.15 K, machine-learned potential, ±0.02 eV)**

| radical | anion | electron affinity (eV) |
| --- | --- | --- |
| [C]#Cc1nc(F)cs1 | [C-]#Cc1nc(F)cs1 | 3.746 |
| [O]C(=O)c1nc(O)ns1 | O=C([O-])c1nc(O)ns1 | 4.384 |
| [O]c1nsc(C(=O)O)n1 | O=C(O)c1nc([O-])ns1 | 3.636 |
| C=CC1[N]C1C=O | C=CC1[N-]C1C=O | 1.870 |
| C=CC1N[C]1C=O | C=CC1N[C-]1C=O | 1.779 |